Reaction energies (computed, gas phase, 298.15 K, from a machine-learned potential, ±0.03 eV)

{"reaction": "O=CC(=CC1CCC1)C1CC1 + Cl → O=CC(Cl)(CC1CCC1)C1CC1", "type": "addition of hydrogen chloride to the C=C bond", "reaction_enthalpy_ev": -0.455}
{"reaction": "O=CC(=CC1CCC1)C1CC1 + NO → ON=CC(=CC1CCC1)C1CC1 + O", "type": "oxime formation", "reaction_enthalpy_ev": -0.525}
{"reaction": "O=CC(=CC1CCC1)C1CC1 + O → O=CC(O)(CC1CCC1)C1CC1", "type": "addition of water to the C=C bond", "reaction_enthalpy_ev": -0.428}
{"reaction": "O=CC(=CC1CCC1)C1CC1 + OO → O=C(O)C(=CC1CCC1)C1CC1 + O", "type": "oxidation of the C(=O)-H group with hydrogen peroxide", "reaction_enthalpy_ev": -3.713}
{"reaction": "CSC1CC(S(C)(=O)=O)OC1=O + ClCl → CS(=O)(=O)C1CC(SCCl)C(=O)O1 + Cl", "type": "chlorination of a saturated carbon", "reaction_enthalpy_ev": -1.168}
{"reaction": "CSC1CC(S(C)(=O)=O)OC1=O + OO → CS(=O)C1CC(S(C)(=O)=O)OC1=O + O", "type": "oxidation of the sulfur atom with hydrogen peroxide", "reaction_enthalpy_ev": -2.248}
{"reaction": "CSC1CC(S(C)(=O)=O)OC1=O + ClCl → CSC1(Cl)CC(S(C)(=O)=O)OC1=O + Cl", "type": "chlorination of a saturated carbon", "reaction_enthalpy_ev": -1.119}